Computed forces (±0.2 kcal/mol/Å), one bond to hydrogen stretched or pressed. Atoms in the order of the SMILES, hydrogens last

molecule,bond,relaxed length (Å),length (Å),"force on H, away from its neighbour (kcal/mol/Å)",energy above the relaxed shape (kcal/mol)
NC(=O)[C@@H]1C=CCC[C@@H]1CF,C8–H19,1.094,1.422,-100.1,22.3